Computed enthalpies of homolysis (isolated molecules, 298.15 K, some bonds left out, from a machine-learned potential, ±0.4 kcal/mol):

CN(C)CON=O

| bond | radicals formed | enthalpy of homolysis (kcal/mol) |
| --- | --- | --- |
| C-N | [CH3] + C[N]CON=O | 82.2 |
| C-N | C[N]C + [CH2]ON=O | 82.7 |
| C-O | [CH2]N(C)C + [O]N=O | 56.7 |
| N-O | CN(C)C[O] + [N]=O | 42.0 |
| C-H | [CH2]N(C)CON=O + [H] | 94.1 |

CCN=C=N

| bond | radicals formed | enthalpy of homolysis (kcal/mol) |
| --- | --- | --- |
| C-C | [CH3] + [CH2]N=C=N | 83.1 |
| C-N | [CH2]C + [N]=C=N | 74.4 |
| C-H | [CH2]CN=C=N + [H] | 102.6 |
| C-H | C[CH]N=C=N + [H] | 91.5 |
| N-H | CCN=C=[N] + [H] | 88.3 |

CCC(F)(F)F

| bond | radicals formed | enthalpy of homolysis (kcal/mol) |
| --- | --- | --- |
| C-C | [CH3] + [CH2]C(F)(F)F | 93.9 |
| C-C | [CH2]C + F[C](F)F | 101.7 |
| C-F | CC[C](F)F + [F] | 128.0 |
| C-H | [CH2]CC(F)(F)F + [H] | 102.9 |
| C-H | C[CH]C(F)(F)F + [H] | 101.8 |

CSc1coc(O)n1

| bond | radicals formed | enthalpy of homolysis (kcal/mol) |
| --- | --- | --- |
| C-S | [CH3] + Oc1nc([S])co1 | 65.2 |
| C-S | C[S] + Oc1n[c]co1 | 92.8 |
| C-O | CSc1co[c]n1 + [OH] | 121.3 |
| C-H | [CH2]Sc1coc(O)n1 + [H] | 95.5 |
| C-H | CSc1[c]oc(O)n1 + [H] | 120.4 |
| O-H | CSc1coc([O])n1 + [H] | 73.2 |